# Conformers (computed, gas phase, atoms numbered as in the SMILES, hydrogens last, from a machine-learned potential, ±0.4 kJ/mol)

## C[Si](C)(C)C1=CCC[C@@H]1c1ccc(N)cc1

| conformer | shape | relative energy (kJ/mol) |
| --- | --- | --- |
| 1 | C1-Si2-C5-C6 116°; C8-C9-C10-C11 122°; C12-C13-N14-H34 -157° | 0.00 |
| 2 | C1-Si2-C5-C6 -9°; C8-C9-C10-C11 113°; C12-C13-N14-H34 27° | 1.08 |
| 3 | C1-Si2-C5-C6 104°; C8-C9-C10-C11 118°; C12-C13-N14-H34 26° | 1.10 |
| 4 | C1-Si2-C5-C6 -16°; C8-C9-C10-C11 -61°; C12-C13-N14-H34 157° | 1.28 |
| 5 | C1-Si2-C5-C6 -139°; C8-C9-C10-C11 -58°; C12-C13-N14-H34 28° | 1.42 |

## C[Si](C)(C)C1=CCC[C@@H]1c1ccncc1

| conformer | shape | relative energy (kJ/mol) |
| --- | --- | --- |
| 1 | C1-Si2-C5-C6 -130°; C8-C9-C10-C11 -65° | 0.00 |
| 2 | C1-Si2-C5-C6 173°; C8-C9-C10-C11 102° | 4.26 |

## C[Si](C)(C)[C@@H]1CCC=C1C(F)F

| conformer | shape | relative energy (kJ/mol) |
| --- | --- | --- |
| 1 | C1-Si2-C5-C6 -52°; C8-C9-C10-F11 125° | 0.00 |
| 2 | C1-Si2-C5-C6 -53°; C8-C9-C10-F11 5° | 4.41 |

## C[Si](C)(C)[C@@H]1CCC=C1C1CCC1

| conformer | shape | relative energy (kJ/mol) |
| --- | --- | --- |
| 1 | C1-Si2-C5-C6 67°; C8-C9-C10-C11 125° | 0.00 |
| 2 | C1-Si2-C5-C6 -64°; C8-C9-C10-C11 51° | 4.43 |
| 3 | C1-Si2-C5-C6 70°; C8-C9-C10-C11 111° | 5.35 |
| 4 | C1-Si2-C5-C6 178°; C8-C9-C10-C11 8° | 7.14 |
| 5 | C1-Si2-C5-C6 -177°; C8-C9-C10-C11 25° | 7.25 |